Ladder of single atoms of B and N, B8N8, calculated:

Start (Å):
B (-0.08, 1.32, 0.02); B (0.05, 2.83, 0.12); B (0.09, 4.11, 0.03); B (0.01, 5.56, 0.08); B (-0.01, 6.93, -0.06); B (-0.05, 8.44, 0.00); N (3.00, -0.08, -0.03); N (2.89, 1.32, 0.08); N (2.87, 2.78, -0.06); N (2.90, 4.23, -0.03); N (2.94, 5.63, -0.03); N (2.89, 6.92, -0.02); N (2.91, 8.37, -0.09); B (1.52, 1.63, -0.00); N (1.45, 4.36, -0.05); B (1.51, 7.14, -0.05)

Relaxed: B8N8
Energy released: 23.2 eV, ±2%

Relaxed positions (Å):
B -0.50 1.63 0.01
B 0.27 2.95 0.01
B 1.05 4.35 0.01
B 0.34 5.80 0.01
B -0.37 7.17 0.01
B -0.75 8.64 -0.01
N 3.06 -1.45 0.00
N 2.64 -0.40 0.01
N 2.33 0.80 0.01
N 3.63 4.03 -0.00
N 3.74 7.11 -0.04
N 2.95 7.92 -0.05
N 2.17 8.87 -0.06
B 1.00 1.22 0.01
N 2.53 4.20 0.00
B 0.77 8.65 -0.03

Heated to 2200 K, 1.5 ps at each temperature: B8N4 and 2 N2 (nitrogen)

---

Snake of single atoms of Mg, Mg12:

Start (Å):
Mg (-0.11, 0.06, 0.04); Mg (1.12, 1.85, 0.12); Mg (3.06, 3.04, 0.13); Mg (4.67, 1.74, 0.10); Mg (6.04, -0.19, -0.03); Mg (7.26, -2.27, 0.01); Mg (9.25, -3.08, 0.05); Mg (10.69, -1.41, 0.04); Mg (11.97, 0.66, 0.03); Mg (13.39, 2.49, 0.09); Mg (15.46, 2.80, -0.00); Mg (16.83, 1.08, -0.01)

Relaxed: Mg12
Energy released: 1582 kJ/mol, ±2%

Heated to 2200 K, 1.5 ps at each temperature: Mg2 and 10 Mg

---

Table of single atoms of H and Li, H11Li11:

Start (Å):
H -2.94 -1.87 0.01
Li -1.41 -2.04 -0.07
H -0.18 -1.94 -0.02
Li 1.27 -1.83 0.07
H 2.60 -1.97 -0.06
Li 2.94 -0.72 -0.03
H 2.89 0.54 0.11
Li 2.95 1.91 0.03
H 1.46 1.96 0.06
Li 0.20 1.93 -0.06
H -1.28 1.99 0.02
Li -2.65 1.83 -0.09
H -2.76 0.79 -0.04
Li -2.84 -0.51 -0.11
H -2.83 -1.92 -1.40
Li -2.98 -1.87 -2.86
H -2.85 1.84 -1.53
Li -2.98 1.98 -2.93
H 2.95 -1.88 -1.51
Li 2.85 -1.99 -2.87
H 2.89 1.88 -1.47
Li 2.93 1.98 -2.99

Relaxed: H11Li11
Energy released: 19.9 eV, ±2%

Heated to 2200 K, 1.5 ps at each temperature: H7Li7, H2Li2 and 2 HLi